## Reaction enthalpies from bond strengths, calculated (gas phase, 298.15 K, bond dissociation enthalpies in kJ/mol, machine-learned potential, ±2 kJ/mol)

N#CCC1=NNCC1 + ClCl -> N#CCC1=NNC(Cl)C1 + Cl
Broken: C-H in N#CCC1=NNCC1 377.5, Cl-Cl in ClCl 242.0
Formed: C-Cl in N#CCC1=NNC(Cl)C1 328.3, H-Cl in Cl 431.1
ΔH = 619.5 - 759.4 = -139.9 kJ/mol